Tautomeric equilibria (calculated, isolated molecules, 298.15 K, from a machine-learned potential, ±0.3 kcal/mol):

tautomer A: tautomer B; ΔH (A to B) (kcal/mol); ΔG (A to B) (kcal/mol); B at equilibrium (%)
- ONc1cnn[nH]1: ONc1cn[nH]n1; -5.3; -5.3; >99
- ONc1cnn[nH]1: ON=c1cn[nH][nH]1; 10.1; 10.6; <1
- ONc1cnn[nH]1: ONc1c[nH]nn1; -1.9; -1.8; 96
- ONc1cnn[nH]1: O=NC1=CNNN1; 44.0; 44.3; <1
- C=CCNC(=O)NCC: C=CCN=C(O)NCC; 15.4; 15.5; <1
- C=CCNC(=O)NCC: C=CCNC(O)=NCC; 17.1; 16.5; <1
- CC(CO)C(=O)O: CC(CO)=C(O)O; 24.2; 23.4; <1
- CC(=O)CC(Cl)Cl: CC(O)=CC(Cl)Cl; 10.4; 10.4; <1
- CC(=O)CC(Cl)Cl: C=C(O)CC(Cl)Cl; 10.8; 11.4; <1